Conformers of C(/Cc1c[nH]cn1)=N\[C@@H]1CC[C@@H]2NOC[C@@H]2C1, calculated (gas phase, atoms numbered as in the SMILES, hydrogens last, ±0.1 kcal/mol)

| conformer | shape | energy above the lowest (kcal/mol) |
| --- | --- | --- |
| 1 | N8-C1-C2-C3 124°; C1-C2-C3-C4 -114°; C1-N8-C9-C10 -121°; N8 on C9 equatorial; N13 on C12 axial; C15 on C16 equatorial | 0.00 |
| 2 | N8-C1-C2-C3 120°; C1-C2-C3-C4 -109°; C1-N8-C9-C10 -124°; N8 on C9 equatorial; N13 on C12 axial; C15 on C16 equatorial | 0.02 |
| 3 | N8-C1-C2-C3 -120°; C1-C2-C3-C4 110°; C1-N8-C9-C10 -117°; N8 on C9 equatorial; N13 on C12 axial; C15 on C16 equatorial | 0.03 |
| 4 | N8-C1-C2-C3 117°; C1-C2-C3-C4 -48°; C1-N8-C9-C10 -119°; N8 on C9 equatorial; N13 on C12 axial; C15 on C16 equatorial | 0.70 |
| 5 | N8-C1-C2-C3 120°; C1-C2-C3-C4 -106°; C1-N8-C9-C10 -126°; N8 on C9 equatorial; N13 on C12 axial; C15 on C16 equatorial | 1.14 |